## Conformers (computed, isolated molecules, atoms numbered as in the SMILES, hydrogens last, ±0.4 kJ/mol)

### O=C1CC[C@H]1CF

| conformer | shape | ΔE (kJ/mol) |
| --- | --- | --- |
| 1 | C4-C5-C6-F7 48° | 0.00 |
| 2 | C4-C5-C6-F7 -73° | 1.83 |
| 3 | C4-C5-C6-F7 -178° | 7.99 |

### ClC[SiH2]Cc1ccc(Cl)cc1

| conformer | shape | ΔE (kJ/mol) |
| --- | --- | --- |
| 1 | Cl1-C2-Si3-C4 59°; C2-Si3-C4-C5 56°; Si3-C4-C5-C6 -94° | 0.00 |
| 2 | Cl1-C2-Si3-C4 59°; C2-Si3-C4-C5 180°; Si3-C4-C5-C6 -89° | 5.81 |
| 3 | Cl1-C2-Si3-C4 -179°; C2-Si3-C4-C5 -55°; Si3-C4-C5-C6 -81° | 6.63 |
| 4 | Cl1-C2-Si3-C4 -180°; C2-Si3-C4-C5 180°; Si3-C4-C5-C6 89° | 9.18 |
| 5 | Cl1-C2-Si3-C4 -74°; C2-Si3-C4-C5 62°; Si3-C4-C5-C6 -100° | 10.59 |

### CCc1cccc(CC2CCC2)c1B(O)O

| conformer | shape | ΔE (kJ/mol) |
| --- | --- | --- |
| 1 | C1-C2-C3-C4 88°; C6-C7-C8-C9 -71°; C7-C8-C9-C10 -170°; C7-C13-B14-O15 78°; C13-B14-O15-H34 0° | 0.00 |
| 2 | C1-C2-C3-C4 -104°; C6-C7-C8-C9 -103°; C7-C8-C9-C10 66°; C7-C13-B14-O15 58°; C13-B14-O15-H34 -178° | 15.43 |